Tautomers (computed, gas phase, 298.15 K, ±0.3 kcal/mol)

tautomer A: tautomer B, ΔH (A to B) (kcal/mol), ΔG (A to B) (kcal/mol)
- NCCC(=O)OO: NCC=C(O)OO, 22.5, 22.6
- O=C(CBr)OO: OOC(O)=CBr, 23.3, 23.0
- O=C(CC(F)(F)F)OO: OOC(O)=CC(F)(F)F, 24.2, 23.9